Calculated bond dissociation enthalpies (gas phase, 298.15 K, ±0.02 eV)

C=CC1CCC(C(F)(F)F)C1:

{"bond": "C-C", "radicals_formed": "vinyl radical, [CH]=C + FC(F)(F)C1C[CH]CC1", "bond_dissociation_enthalpy_ev": 4.253}
{"bond": "C-C", "radicals_formed": "C=CC1C[CH]CC1 + F[C](F)F", "bond_dissociation_enthalpy_ev": 4.288}
{"bond": "C-F", "radicals_formed": "C=CC1CCC([C](F)F)C1 + fluorine atom, [F]", "bond_dissociation_enthalpy_ev": 5.556}
{"bond": "C-H", "radicals_formed": "[CH]=CC1CCC(C(F)(F)F)C1 + hydrogen atom, [H]", "bond_dissociation_enthalpy_ev": 4.823}
{"bond": "C-H", "radicals_formed": "C=[C]C1CCC(C(F)(F)F)C1 + hydrogen atom, [H]", "bond_dissociation_enthalpy_ev": 4.699}
{"bond": "C-H", "radicals_formed": "C=C[C]1CCC(C(F)(F)F)C1 + hydrogen atom, [H]", "bond_dissociation_enthalpy_ev": 3.564}
{"bond": "C-H", "radicals_formed": "C=CC1[CH]CC(C(F)(F)F)C1 + hydrogen atom, [H]", "bond_dissociation_enthalpy_ev": 4.257}
{"bond": "C-H", "radicals_formed": "C=CC1C[CH]C(C(F)(F)F)C1 + hydrogen atom, [H]", "bond_dissociation_enthalpy_ev": 4.269}
{"bond": "C-H", "radicals_formed": "C=CC1CC[C](C(F)(F)F)C1 + hydrogen atom, [H]", "bond_dissociation_enthalpy_ev": 4.241}
{"bond": "C-H", "radicals_formed": "C=CC1[CH]C(C(F)(F)F)CC1 + hydrogen atom, [H]", "bond_dissociation_enthalpy_ev": 4.256}

CC(=O)NC1CC(C(C)(C)C)C(=O)O1:

{"bond": "C-C", "radicals_formed": "methyl radical, [CH3] + CC(C)(C)C1CC(N[C]=O)OC1=O", "bond_dissociation_enthalpy_ev": 3.885}
{"bond": "C-N", "radicals_formed": "acetyl radical, C[C]=O + CC(C)(C)C1CC([NH])OC1=O", "bond_dissociation_enthalpy_ev": 4.141}
{"bond": "C-N", "radicals_formed": "CC([NH])=O + CC(C)(C)C1C[CH]OC1=O", "bond_dissociation_enthalpy_ev": 4.198}
{"bond": "C-C", "radicals_formed": "CC(=O)NC1C[CH]C(=O)O1 + tert-butyl radical, C[C](C)C", "bond_dissociation_enthalpy_ev": 3.541}
{"bond": "C-C", "radicals_formed": "C[C](C)C1CC(NC(C)=O)OC1=O + methyl radical, [CH3]", "bond_dissociation_enthalpy_ev": 3.771}
{"bond": "C-H", "radicals_formed": "[CH2]C(=O)NC1CC(C(C)(C)C)C(=O)O1 + hydrogen atom, [H]", "bond_dissociation_enthalpy_ev": 4.273}
{"bond": "N-H", "radicals_formed": "CC(=O)[N]C1CC(C(C)(C)C)C(=O)O1 + hydrogen atom, [H]", "bond_dissociation_enthalpy_ev": 4.725}
{"bond": "C-H", "radicals_formed": "CC(=O)N[C]1CC(C(C)(C)C)C(=O)O1 + hydrogen atom, [H]", "bond_dissociation_enthalpy_ev": 4.114}
{"bond": "C-H", "radicals_formed": "CC(=O)NC1[CH]C(C(C)(C)C)C(=O)O1 + hydrogen atom, [H]", "bond_dissociation_enthalpy_ev": 4.275}
{"bond": "C-H", "radicals_formed": "CC(=O)NC1C[C](C(C)(C)C)C(=O)O1 + hydrogen atom, [H]", "bond_dissociation_enthalpy_ev": 3.968}
{"bond": "C-H", "radicals_formed": "[CH2]C(C)(C)C1CC(NC(C)=O)OC1=O + hydrogen atom, [H]", "bond_dissociation_enthalpy_ev": 4.437}

CSN1CCC(N)CC1=O:

{"bond": "C-S", "radicals_formed": "methyl radical, [CH3] + NC1CCN([S])C(=O)C1", "bond_dissociation_enthalpy_ev": 2.836}
{"bond": "N-S", "radicals_formed": "C[S] + NC1CC[N]C(=O)C1", "bond_dissociation_enthalpy_ev": 3.034}
{"bond": "C-N", "radicals_formed": "CSN1CC[CH]CC1=O + amino radical, [NH2]", "bond_dissociation_enthalpy_ev": 3.757}
{"bond": "C-H", "radicals_formed": "[CH2]SN1CCC(N)CC1=O + hydrogen atom, [H]", "bond_dissociation_enthalpy_ev": 4.147}
{"bond": "C-H", "radicals_formed": "CSN1[CH]CC(N)CC1=O + hydrogen atom, [H]", "bond_dissociation_enthalpy_ev": 3.998}
{"bond": "C-H", "radicals_formed": "CSN1C[CH]C(N)CC1=O + hydrogen atom, [H]", "bond_dissociation_enthalpy_ev": 4.361}
{"bond": "C-H", "radicals_formed": "CSN1CC[C](N)CC1=O + hydrogen atom, [H]", "bond_dissociation_enthalpy_ev": 3.959}
{"bond": "N-H", "radicals_formed": "CSN1CCC([NH])CC1=O + hydrogen atom, [H]", "bond_dissociation_enthalpy_ev": 4.383}
{"bond": "C-H", "radicals_formed": "CSN1CCC(N)[CH]C1=O + hydrogen atom, [H]", "bond_dissociation_enthalpy_ev": 4.088}

C=CS(=O)(=O)CCOC(C)=O:

{"bond": "C-S", "radicals_formed": "vinyl radical, [CH]=C + CC(=O)OCC[S](=O)=O", "bond_dissociation_enthalpy_ev": 3.472}
{"bond": "C-S", "radicals_formed": "C=C[S](=O)=O + [CH2]COC(C)=O", "bond_dissociation_enthalpy_ev": 3.139}
{"bond": "C-C", "radicals_formed": "[CH2]S(=O)(=O)C=C + [CH2]OC(C)=O", "bond_dissociation_enthalpy_ev": 3.988}
{"bond": "C-O", "radicals_formed": "[CH2]CS(=O)(=O)C=C + CC([O])=O", "bond_dissociation_enthalpy_ev": 3.812}
{"bond": "C-O", "radicals_formed": "C=CS(=O)(=O)CC[O] + acetyl radical, C[C]=O", "bond_dissociation_enthalpy_ev": 4.351}
{"bond": "C-C", "radicals_formed": "C=CS(=O)(=O)CCO[C]=O + methyl radical, [CH3]", "bond_dissociation_enthalpy_ev": 4.161}
{"bond": "C-H", "radicals_formed": "[CH]=CS(=O)(=O)CCOC(C)=O + hydrogen atom, [H]", "bond_dissociation_enthalpy_ev": 4.797}
{"bond": "C-H", "radicals_formed": "C=[C]S(=O)(=O)CCOC(C)=O + hydrogen atom, [H]", "bond_dissociation_enthalpy_ev": 4.823}
{"bond": "C-H", "radicals_formed": "C=CS(=O)(=O)[CH]COC(C)=O + hydrogen atom, [H]", "bond_dissociation_enthalpy_ev": 4.399}
{"bond": "C-H", "radicals_formed": "C=CS(=O)(=O)C[CH]OC(C)=O + hydrogen atom, [H]", "bond_dissociation_enthalpy_ev": 4.231}
{"bond": "C-H", "radicals_formed": "[CH2]C(=O)OCCS(=O)(=O)C=C + hydrogen atom, [H]", "bond_dissociation_enthalpy_ev": 4.335}

O=C(CCl)CC(O)c1ccc(F)cc1:

{"bond": "C-C", "radicals_formed": "O=[C]CC(O)c1ccc(F)cc1 + [CH2]Cl", "bond_dissociation_enthalpy_ev": 3.484}
{"bond": "C-Cl", "radicals_formed": "[CH2]C(=O)CC(O)c1ccc(F)cc1 + chlorine atom, [Cl]", "bond_dissociation_enthalpy_ev": 3.259}
{"bond": "C-C", "radicals_formed": "O=[C]CCl + [CH2]C(O)c1ccc(F)cc1", "bond_dissociation_enthalpy_ev": 3.759}
{"bond": "C-C", "radicals_formed": "[CH2]C(=O)CCl + O[CH]c1ccc(F)cc1", "bond_dissociation_enthalpy_ev": 3.059}
{"bond": "C-O", "radicals_formed": "O=C(CCl)C[CH]c1ccc(F)cc1 + hydroxyl radical, [OH]", "bond_dissociation_enthalpy_ev": 3.665}
{"bond": "C-C", "radicals_formed": "O=C(CCl)C[CH]O + Fc1cc[c]cc1", "bond_dissociation_enthalpy_ev": 4.320}
{"bond": "C-F", "radicals_formed": "O=C(CCl)CC(O)c1cc[c]cc1 + fluorine atom, [F]", "bond_dissociation_enthalpy_ev": 5.484}
{"bond": "C-H", "radicals_formed": "O=C([CH]Cl)CC(O)c1ccc(F)cc1 + hydrogen atom, [H]", "bond_dissociation_enthalpy_ev": 3.894}
{"bond": "C-H", "radicals_formed": "O=C([CH]C(O)c1ccc(F)cc1)CCl + hydrogen atom, [H]", "bond_dissociation_enthalpy_ev": 4.057}
{"bond": "C-H", "radicals_formed": "O=C(CCl)C[C](O)c1ccc(F)cc1 + hydrogen atom, [H]", "bond_dissociation_enthalpy_ev": 3.618}
{"bond": "O-H", "radicals_formed": "[O]C(CC(=O)CCl)c1ccc(F)cc1 + hydrogen atom, [H]", "bond_dissociation_enthalpy_ev": 4.694}
{"bond": "C-H", "radicals_formed": "O=C(CCl)CC(O)c1[c]cc(F)cc1 + hydrogen atom, [H]", "bond_dissociation_enthalpy_ev": 4.877}
{"bond": "C-H", "radicals_formed": "O=C(CCl)CC(O)c1c[c]c(F)cc1 + hydrogen atom, [H]", "bond_dissociation_enthalpy_ev": 4.988}

C#CCC=CO[Si](C)(C)C:

{"bond": "C-C", "radicals_formed": "[C]#C + [CH2]C=CO[Si](C)(C)C", "bond_dissociation_enthalpy_ev": 4.697}
{"bond": "C-C", "radicals_formed": "C#C[CH2] + [CH]=CO[Si](C)(C)C", "bond_dissociation_enthalpy_ev": 3.921}
{"bond": "C-O", "radicals_formed": "[CH]=CCC#C + C[Si](C)(C)[O]", "bond_dissociation_enthalpy_ev": 4.823}
{"bond": "O-Si", "radicals_formed": "C#CCC=C[O] + C[Si](C)C", "bond_dissociation_enthalpy_ev": 4.237}
{"bond": "C-Si", "radicals_formed": "C#CCC=CO[Si](C)C + methyl radical, [CH3]", "bond_dissociation_enthalpy_ev": 4.096}
{"bond": "C-H", "radicals_formed": "[C]#CCC=CO[Si](C)(C)C + hydrogen atom, [H]", "bond_dissociation_enthalpy_ev": 5.772}
{"bond": "C-H", "radicals_formed": "C#C[CH]C=CO[Si](C)(C)C + hydrogen atom, [H]", "bond_dissociation_enthalpy_ev": 3.323}
{"bond": "C-H", "radicals_formed": "C#CC[C]=CO[Si](C)(C)C + hydrogen atom, [H]", "bond_dissociation_enthalpy_ev": 4.838}
{"bond": "C-H", "radicals_formed": "C#CCC=[C]O[Si](C)(C)C + hydrogen atom, [H]", "bond_dissociation_enthalpy_ev": 4.612}
{"bond": "C-H", "radicals_formed": "C#CCC=CO[Si]([CH2])(C)C + hydrogen atom, [H]", "bond_dissociation_enthalpy_ev": 4.395}

COC(N)C(Cc1ncncc1C=NO)OCC(=O)c1nnco1:

{"bond": "C-O", "radicals_formed": "methyl radical, [CH3] + NC([O])C(Cc1ncncc1C=NO)OCC(=O)c1nnco1", "bond_dissociation_enthalpy_ev": 3.683}
{"bond": "C-O", "radicals_formed": "methoxy radical, C[O] + N[CH]C(Cc1ncncc1C=NO)OCC(=O)c1nnco1", "bond_dissociation_enthalpy_ev": 3.658}
{"bond": "C-N", "radicals_formed": "CO[CH]C(Cc1ncncc1C=NO)OCC(=O)c1nnco1 + amino radical, [NH2]", "bond_dissociation_enthalpy_ev": 3.805}
{"bond": "C-C", "radicals_formed": "CO[CH]N + O=C(CO[CH]Cc1ncncc1C=NO)c1nnco1", "bond_dissociation_enthalpy_ev": 3.674}
{"bond": "C-C", "radicals_formed": "COC(N)[CH]OCC(=O)c1nnco1 + [CH2]c1ncncc1C=NO", "bond_dissociation_enthalpy_ev": 3.454}
{"bond": "C-C", "radicals_formed": "[CH2]C(OCC(=O)c1nnco1)C(N)OC + ON=Cc1[c]ncnc1", "bond_dissociation_enthalpy_ev": 4.400}
{"bond": "C-C", "radicals_formed": "COC(N)C(Cc1[c]cncn1)OCC(=O)c1nnco1 + [CH]=NO", "bond_dissociation_enthalpy_ev": 4.856}
{"bond": "N-O", "radicals_formed": "COC(N)C(Cc1ncncc1C=[N])OCC(=O)c1nnco1 + hydroxyl radical, [OH]", "bond_dissociation_enthalpy_ev": 2.746}
{"bond": "C-O", "radicals_formed": "COC(N)[CH]Cc1ncncc1C=NO + [O]CC(=O)c1nnco1", "bond_dissociation_enthalpy_ev": 3.884}
{"bond": "C-O", "radicals_formed": "COC(N)C([O])Cc1ncncc1C=NO + [CH2]C(=O)c1nnco1", "bond_dissociation_enthalpy_ev": 3.338}
{"bond": "C-C", "radicals_formed": "[CH2]OC(Cc1ncncc1C=NO)C(N)OC + O=[C]c1nnco1", "bond_dissociation_enthalpy_ev": 3.660}
{"bond": "C-C", "radicals_formed": "COC(N)C(Cc1ncncc1C=NO)OC[C]=O + [c]1nnco1", "bond_dissociation_enthalpy_ev": 4.542}
{"bond": "C-H", "radicals_formed": "[CH2]OC(N)C(Cc1ncncc1C=NO)OCC(=O)c1nnco1 + hydrogen atom, [H]", "bond_dissociation_enthalpy_ev": 4.217}
{"bond": "C-H", "radicals_formed": "CO[C](N)C(Cc1ncncc1C=NO)OCC(=O)c1nnco1 + hydrogen atom, [H]", "bond_dissociation_enthalpy_ev": 4.148}
{"bond": "N-H", "radicals_formed": "COC([NH])C(Cc1ncncc1C=NO)OCC(=O)c1nnco1 + hydrogen atom, [H]", "bond_dissociation_enthalpy_ev": 4.453}
{"bond": "C-H", "radicals_formed": "COC(N)[C](Cc1ncncc1C=NO)OCC(=O)c1nnco1 + hydrogen atom, [H]", "bond_dissociation_enthalpy_ev": 4.201}
{"bond": "C-H", "radicals_formed": "COC(N)C([CH]c1ncncc1C=NO)OCC(=O)c1nnco1 + hydrogen atom, [H]", "bond_dissociation_enthalpy_ev": 3.881}
{"bond": "C-H", "radicals_formed": "COC(N)C(Cc1n[c]ncc1C=NO)OCC(=O)c1nnco1 + hydrogen atom, [H]", "bond_dissociation_enthalpy_ev": 4.722}
{"bond": "C-H", "radicals_formed": "COC(N)C(Cc1ncn[c]c1C=NO)OCC(=O)c1nnco1 + hydrogen atom, [H]", "bond_dissociation_enthalpy_ev": 4.660}
{"bond": "C-H", "radicals_formed": "COC(N)C(Cc1ncncc1[C]=NO)OCC(=O)c1nnco1 + hydrogen atom, [H]", "bond_dissociation_enthalpy_ev": 4.393}
{"bond": "O-H", "radicals_formed": "COC(N)C(Cc1ncncc1C=N[O])OCC(=O)c1nnco1 + hydrogen atom, [H]", "bond_dissociation_enthalpy_ev": 3.676}
{"bond": "C-H", "radicals_formed": "COC(N)C(Cc1ncncc1C=NO)O[CH]C(=O)c1nnco1 + hydrogen atom, [H]", "bond_dissociation_enthalpy_ev": 3.572}
{"bond": "C-H", "radicals_formed": "COC(N)C(Cc1ncncc1C=NO)OCC(=O)c1nn[c]o1 + hydrogen atom, [H]", "bond_dissociation_enthalpy_ev": 5.267}